## Calculated geometry and vibrations (isolated molecules, Å, at the energy minimum)

### C[P@](CS(N)(=O)=O)[C@]1(C(C)(C)C)C[C@@H]2S[C@H](F)N[C@H](Cl)[C@]2(CN)C1, C14H28ClFN3O2PS2

52
C[P@](CS(N)(=O)=O)[C@]1(C(C)(C)C)C[C@@H]2S[C@H](F)N[C@H](Cl)[C@]2(CN)C1
C -0.4489 3.1686 -1.0019
H -1.9214 -0.8521 -1.7285
H -0.8623 0.4235 -3.0292
H 0.2590 -0.6480 2.1571
H -0.4314 -2.3446 -4.0828
H 0.8301 -1.4871 -3.5428
H -0.6275 2.0831 4.1830
N -0.7920 -2.4215 1.5586
C 0.7792 -0.5862 -0.7249
C -0.1305 -2.8197 0.3275
O 1.8981 1.6474 4.1794
H 1.2558 2.8165 -2.9023
F -2.6782 -1.5979 2.5064
H 1.5089 1.0847 -2.9059
H 1.5767 -0.8131 -0.0203
Cl 1.5583 -3.2275 0.7479
H -0.9734 0.6428 4.9985
H -1.0132 2.1392 -3.4010
C -1.3838 0.2456 0.0571
S -2.9088 -2.1333 -0.0715
H 0.3259 3.6367 -0.3949
C -1.0652 1.4016 -2.5980
H -2.1588 0.9761 -0.1679
N -0.1041 -1.7905 -3.3042
C -1.6004 -1.0623 -0.7085
H 2.5670 2.9105 0.3125
H -1.4415 0.0551 1.1282
O 1.1148 -0.6385 4.7674
H 0.7864 -3.2316 -1.9999
H 2.9939 1.1821 0.3459
C -0.2258 -1.7654 -0.7976
H -2.0856 1.4188 -2.2144
H -2.6290 -3.4620 1.8516
H 1.2640 -0.4754 -1.6912
H 2.0060 -0.3300 2.1241
H 2.1481 2.0626 -1.5868
C -0.1002 -2.5946 -2.0878
N -0.5524 1.0769 4.1909
C 1.0227 0.1167 2.2844
C -2.2266 -2.4924 1.5492
H -1.3552 3.1183 -0.3981
C 2.4681 1.9819 0.8702
C 0.0325 0.7328 -0.3452
P 0.7044 1.5868 1.2054
H -0.6435 3.8250 -1.8512
C 1.3041 1.9371 -2.2586
H 2.9254 2.1248 1.8498
S 0.9906 0.5558 3.9895
H -0.4212 -2.9474 2.3403
C -0.0366 1.7862 -1.5261
H -0.9676 -3.2570 -2.1264
H -0.5348 -3.7591 -0.0574

Frequencies (harmonic, cm-1): 28, 36, 50, 62, 77, 83, 89, 98, 119, 137, 159, 170, 171, 188, 196, 204, 217, 224, 237, 242, 249, 253, 284, 301, 304, 322, 333, 342, 347, 352, 356, 371, 377, 388, 406, 413, 419, 434, 458, 480, 499, 514, 520, 525, 535, 597, 600, 625, 683, 701, 714, 717, 754, 776, 786, 799, 814, 832, 854, 856, 874, 897, 905, 913, 921, 942, 946, 950, 967, 972, 1011, 1026, 1029, 1034, 1059, 1077, 1084, 1088, 1104, 1113, 1128, 1137, 1174, 1192, 1200, 1222, 1230, 1236, 1239, 1246, 1257, 1264, 1289, 1294, 1308, 1320, 1327, 1339, 1357, 1370, 1379, 1390, 1405, 1408, 1418, 1427, 1435, 1436, 1475, 1482, 1482, 1485, 1488, 1493, 1504, 1506, 1508, 1518, 1526, 1540, 1584, 1667, 3001, 3024, 3028, 3029, 3031, 3043, 3043, 3049, 3064, 3076, 3091, 3092, 3095, 3101, 3104, 3113, 3113, 3120, 3130, 3133, 3134, 3134, 3159, 3516, 3527, 3544, 3598, 3663
Zero-point energy: 1137 kJ/mol
Entropy at 298.15 K (vibrations below 60 cm^-1 counted as 60): 723.5 J/(mol K)
Rotational constants (GHz): 0.220, 0.173, 0.134

### C[P@](CS(N)(=O)=O)[C@@]1(F)CCCCNC1, C8H18FN2O2PS

33
C[P@](CS(N)(=O)=O)[C@@]1(F)CCCCNC1
H 1.1270 3.5488 -2.7177
P 0.3688 -1.2761 0.3452
H 0.8001 -1.8980 3.6225
H -1.8337 -1.0874 1.4471
O 0.1315 -3.8600 2.1442
C 0.6230 -2.6044 -0.8912
N 0.3898 1.6205 -2.5777
H 1.5741 0.2871 -1.5568
C 0.5362 0.3539 -1.8931
H 2.1429 2.4116 -1.8593
C 0.4051 2.2292 0.4301
H 0.2003 2.7369 1.3730
H -0.6478 -1.9059 4.4818
C 0.5904 3.2822 -0.6581
O -2.1021 -3.3211 3.1011
H 1.5113 -2.3966 -1.4850
C -0.7534 1.2732 0.1385
H -1.1958 0.9290 1.0749
H -1.5422 1.8113 -0.3918
N -0.2059 -1.8221 3.5776
F -1.6116 -0.4036 -1.2641
C -0.3941 0.0611 -0.7107
H -0.5794 1.8386 -2.7635
H -1.7614 -2.5349 0.4253
H 0.3809 -0.4580 -2.6050
H 1.2880 4.0494 -0.3126
C -1.1977 -1.9037 1.1126
H 0.7860 -3.5303 -0.3419
S -0.8629 -2.9042 2.5273
C 1.1078 2.7394 -1.9865
H -0.2379 -2.7169 -1.5494
H -0.3681 3.7838 -0.8212
H 1.3305 1.6669 0.5844

Frequencies (harmonic, cm-1): 34, 46, 54, 84, 105, 136, 155, 190, 203, 222, 240, 249, 253, 288, 309, 326, 339, 356, 401, 419, 424, 441, 495, 507, 522, 541, 633, 638, 701, 731, 747, 774, 793, 803, 816, 877, 895, 904, 914, 924, 942, 970, 1011, 1052, 1066, 1094, 1104, 1114, 1126, 1173, 1190, 1210, 1216, 1226, 1258, 1273, 1312, 1325, 1361, 1368, 1381, 1396, 1398, 1402, 1407, 1419, 1469, 1478, 1484, 1485, 1493, 1500, 1504, 1507, 1589, 3016, 3025, 3029, 3035, 3038, 3039, 3063, 3072, 3078, 3081, 3083, 3086, 3133, 3140, 3148, 3536, 3547, 3650
Zero-point energy: 721 kJ/mol
Entropy at 298.15 K (vibrations below 60 cm^-1 counted as 60): 543.6 J/(mol K)
Rotational constants (GHz): 1.051, 0.252, 0.233

### C[P@](CS(N)(=O)=O)[C@]12CCOC[C@H]1CC[C@H](OC(=O)C1CCC1)S2, C15H26NO5PS2

50
C[P@](CS(N)(=O)=O)[C@]12CCOC[C@H]1CC[C@H](OC(=O)C1CCC1)S2
H -1.4830 -4.0882 2.1310
C 3.2950 2.9880 -2.7900
H -3.7237 -0.5228 -0.2319
H 0.6594 0.6161 0.3325
C 3.5057 1.5228 -3.2256
P -1.5638 0.7433 1.4457
H 4.5227 1.1475 -3.3050
H 3.1092 3.7247 -3.5671
H 1.8766 -2.8133 0.0649
H -3.7324 -0.7068 1.5224
C 0.4740 -1.7267 -1.0731
H -1.4045 -1.7289 2.5847
C -2.5659 1.8010 0.3264
O -3.2500 -3.3406 1.5051
H 0.3494 -3.6396 -0.1646
O 1.1601 -0.3186 -3.2272
O 1.3368 0.7116 3.0442
H -3.6283 1.6576 0.5062
H 2.9560 1.2927 -4.1361
H 0.5662 -2.2164 -2.0401
H 0.8300 -1.2394 1.6843
C -1.8467 -3.4020 1.3667
C 2.0914 2.5182 -1.9450
O 1.4564 -0.6787 -1.0230
H -2.3396 1.6159 -0.7251
H -0.2284 2.5707 3.8223
H 1.9614 2.9515 -0.9570
H 3.3010 0.8900 -1.1224
C -3.3174 -1.1110 0.5934
H -2.3219 2.8354 0.5685
H -3.4865 -2.9629 -0.5067
C -1.7771 -0.9549 0.6441
C -1.1764 -2.0424 1.5610
H -0.0317 2.2396 0.2381
H 0.6807 -2.8966 2.1893
H 0.7651 3.7839 3.2113
O 2.2454 2.5726 1.6674
S 1.1321 1.8538 2.2077
C 0.0887 1.3657 0.8763
N 0.2120 2.9647 3.0028
H -1.6106 -3.8214 0.3835
H -4.8648 -2.5991 0.5496
C 1.7023 -0.0313 -2.1924
C 0.3416 -2.1822 1.4365
C -3.7814 -2.5485 0.4636
H 4.1050 3.3357 -2.1517
S -1.2319 -1.1051 -1.1005
H 1.1619 2.5685 -2.5114
C 2.6849 1.0792 -1.9989
C 0.7951 -2.6734 0.0657

Frequencies (harmonic, cm-1): 21, 34, 38, 44, 52, 57, 59, 105, 123, 128, 130, 144, 161, 168, 191, 204, 223, 233, 249, 254, 281, 285, 298, 320, 329, 346, 360, 379, 394, 409, 416, 422, 447, 475, 495, 510, 538, 551, 570, 595, 637, 651, 703, 709, 716, 737, 754, 778, 790, 801, 808, 822, 835, 880, 888, 895, 901, 907, 913, 934, 940, 945, 964, 970, 979, 983, 1021, 1046, 1050, 1062, 1073, 1095, 1101, 1114, 1134, 1140, 1144, 1156, 1172, 1178, 1180, 1216, 1225, 1227, 1239, 1251, 1263, 1264, 1266, 1286, 1286, 1296, 1309, 1320, 1325, 1342, 1358, 1369, 1385, 1391, 1393, 1398, 1406, 1411, 1428, 1429, 1467, 1479, 1484, 1486, 1490, 1492, 1499, 1506, 1513, 1518, 1587, 1795, 3007, 3011, 3016, 3026, 3027, 3048, 3062, 3065, 3073, 3077, 3078, 3080, 3093, 3099, 3103, 3105, 3108, 3115, 3116, 3127, 3139, 3142, 3147, 3153, 3530, 3644
Zero-point energy: 1089 kJ/mol
Entropy at 298.15 K (vibrations below 60 cm^-1 counted as 60): 701.6 J/(mol K)
Rotational constants (GHz): 0.265, 0.163, 0.127

### C[P@](CS(N)(=O)=O)[C@H]1CNc2nsc(CCO)c21, C9H16N3O3PS2

34
C[P@](CS(N)(=O)=O)[C@H]1CNc2nsc(CCO)c21
O 2.2311 -0.2793 3.0314
C -1.8868 -0.0108 0.0739
H -1.6843 0.9379 -0.4247
C 2.9536 -0.7171 0.7440
H 1.2742 -1.6111 1.7685
H -1.2486 0.3305 -2.9148
O -2.2823 -0.8649 2.4977
H 2.8600 -2.0884 2.3866
P -0.7640 -1.3797 -0.5163
H 0.3849 0.6181 -3.5285
H -3.3633 1.3331 2.8059
S 2.5492 2.0737 0.6311
H -2.6660 -2.6873 -1.2189
H 1.4263 0.2325 2.8993
H -1.3310 -2.8437 -2.3567
N -2.6928 1.5409 2.0800
S -1.7125 0.2495 1.8117
H -2.1613 2.3800 2.2648
H 3.0036 -1.5207 0.0053
N -0.2159 1.8903 -1.9286
H -2.9276 -0.2914 -0.0823
C 2.2755 -1.2492 2.0099
C -0.2318 0.5905 -2.6253
C 1.2434 0.4960 -0.7888
C 0.3909 -0.4193 -1.6179
C -1.8951 -2.1330 -1.7529
H -2.3743 -1.4086 -2.4106
H -0.2350 2.7070 -2.5192
N 1.4237 2.7972 -0.3612
H 0.9675 -1.1801 -2.1489
C 2.2365 0.4497 0.1473
C 0.8378 1.8318 -1.0168
O -0.3615 0.6584 2.0605
H 3.9759 -0.4324 0.9947

Frequencies (harmonic, cm-1): 38, 43, 52, 62, 87, 99, 129, 141, 158, 174, 184, 202, 209, 222, 232, 255, 302, 314, 336, 350, 374, 418, 435, 466, 473, 496, 519, 553, 560, 585, 629, 634, 643, 710, 720, 734, 754, 786, 800, 805, 821, 860, 890, 903, 909, 917, 941, 955, 1028, 1067, 1072, 1088, 1093, 1112, 1143, 1186, 1195, 1211, 1213, 1227, 1232, 1263, 1270, 1322, 1331, 1363, 1396, 1400, 1411, 1428, 1434, 1458, 1471, 1479, 1481, 1512, 1521, 1555, 1591, 1648, 3014, 3032, 3036, 3041, 3050, 3054, 3088, 3094, 3101, 3121, 3126, 3130, 3534, 3593, 3648, 3789
Zero-point energy: 697 kJ/mol
Entropy at 298.15 K (vibrations below 60 cm^-1 counted as 60): 592.5 J/(mol K)
Rotational constants (GHz): 0.388, 0.317, 0.263